# Calculated conformers (isolated molecules, atoms numbered as in the SMILES, hydrogens last, ±0.004 eV)

## COC(=O)[C@H]1C[C@H](Cc2ccccc2)OC1=O

| conformer | shape | relative energy (eV) |
| --- | --- | --- |
| 1 | C1-O2-C3-O4 -4°; O2-C3-C5-C6 154°; C6-C7-C8-C9 -51°; C7-C8-C9-C10 98° | 0.000 |
| 2 | C1-O2-C3-O4 3°; O2-C3-C5-C6 -59°; C6-C7-C8-C9 -52°; C7-C8-C9-C10 -79° | 0.047 |
| 3 | C1-O2-C3-O4 -3°; O2-C3-C5-C6 159°; C6-C7-C8-C9 -52°; C7-C8-C9-C10 -75° | 0.048 |
| 4 | C1-O2-C3-O4 -3°; O2-C3-C5-C6 157°; C6-C7-C8-C9 64°; C7-C8-C9-C10 -102° | 0.059 |
| 5 | C1-O2-C3-O4 -4°; O2-C3-C5-C6 151°; C6-C7-C8-C9 69°; C7-C8-C9-C10 -105° | 0.074 |

## CCc1cccc(NC(C)(C)C)c1

| conformer | shape | relative energy (eV) |
| --- | --- | --- |
| 1 | C1-C2-C3-C4 -90°; C6-C7-N8-C9 -75°; C7-N8-C9-C10 -52° | 0.000 |
| 2 | C1-C2-C3-C4 -90°; C6-C7-N8-C9 82°; C7-N8-C9-C10 -66° | 0.000 |
| 3 | C1-C2-C3-C4 -87°; C6-C7-N8-C9 -101°; C7-N8-C9-C10 -66° | 0.001 |
| 4 | C1-C2-C3-C4 88°; C6-C7-N8-C9 147°; C7-N8-C9-C10 84° | 0.006 |
| 5 | C1-C2-C3-C4 87°; C6-C7-N8-C9 -31°; C7-N8-C9-C10 -161° | 0.007 |

## C[Si](C)(C)[C@H](O)Cc1ccc(C#N)cc1

| conformer | shape | relative energy (eV) |
| --- | --- | --- |
| 1 | C1-Si2-C5-O6 -57°; Si2-C5-O6-H26 174°; Si2-C5-C7-C8 -179°; C5-C7-C8-C9 -91° | 0.000 |
| 2 | C1-Si2-C5-O6 53°; Si2-C5-O6-H26 160°; Si2-C5-C7-C8 53°; C5-C7-C8-C9 65° | 0.054 |
| 3 | C1-Si2-C5-O6 -46°; Si2-C5-O6-H26 178°; Si2-C5-C7-C8 -63°; C5-C7-C8-C9 -63° | 0.059 |
| 4 | C1-Si2-C5-O6 -52°; Si2-C5-O6-H26 66°; Si2-C5-C7-C8 -172°; C5-C7-C8-C9 -81° | 0.066 |
| 5 | C1-Si2-C5-O6 -165°; Si2-C5-O6-H26 -63°; Si2-C5-C7-C8 -61°; C5-C7-C8-C9 -63° | 0.096 |

## OC[C@H]1CCC[C@H](C2CC2)N1

| conformer | shape | relative energy (eV) |
| --- | --- | --- |
| 1 | H12-O1-C2-C3 36°; O1-C2-C3-C4 179°; C6-C7-C8-C9 159°; C2 on C3 equatorial; C8 on C7 axial; hydrogen bond O1-H···N11 2.20 Å | 0.000 |
| 2 | H12-O1-C2-C3 -168°; O1-C2-C3-C4 -62°; C6-C7-C8-C9 88°; C2 on C3 equatorial; C8 on C7 axial | 0.095 |
| 3 | H12-O1-C2-C3 -87°; O1-C2-C3-C4 -69°; C6-C7-C8-C9 91°; C2 on C3 equatorial; C8 on C7 axial | 0.103 |
| 4 | H12-O1-C2-C3 76°; O1-C2-C3-C4 -65°; C6-C7-C8-C9 87°; C2 on C3 equatorial; C8 on C7 axial | 0.107 |
| 5 | H12-O1-C2-C3 176°; O1-C2-C3-C4 59°; C6-C7-C8-C9 89°; C2 on C3 equatorial; C8 on C7 axial | 0.137 |